# Proton affinities, calculated (isolated molecules, 298.15 K, ±0.02 eV)

## CP(C)C12CCNCC1C2

| ion formed | atom | proton affinity (eV) |
| --- | --- | --- |
| C[PH+](C)C12CCNCC1C2 | P | 10.177 |
| CP(C)C12CC[NH2+]CC1C2 | N | 9.831 |

## CC#CC1CCC=CC1c1ccc(N)cc1

| ion formed | atom | proton affinity (eV) |
| --- | --- | --- |
| CC#CC1CCC=CC1c1ccc([NH3+])cc1 | N | 9.325 |